## Calculated bond lengths and angles of C[Si](C)(C)[C@]1(Br)CC[C@@H](CN)[C@H]2CCCC[C@@H]21 (gas phase, atoms numbered as in the SMILES, hydrogens last)

{"bond": "C1-Si2", "length_angstrom": 1.870}
{"bond": "Si2-C3", "length_angstrom": 1.876}
{"bond": "Si2-C4", "length_angstrom": 1.867}
{"bond": "Si2-C5", "length_angstrom": 1.918}
{"bond": "C5-Br6", "length_angstrom": 2.003}
{"bond": "C5-C7", "length_angstrom": 1.539}
{"bond": "C7-C8", "length_angstrom": 1.514}
{"bond": "C8-C9", "length_angstrom": 1.532}
{"bond": "C9-C10", "length_angstrom": 1.529}
{"bond": "C10-N11", "length_angstrom": 1.465}
{"bond": "C9-C12", "length_angstrom": 1.558}
{"bond": "C12-C13", "length_angstrom": 1.532}
{"bond": "C13-C14", "length_angstrom": 1.521}
{"bond": "C14-C15", "length_angstrom": 1.522}
{"bond": "C15-C16", "length_angstrom": 1.521}
{"bond": "C16-C17", "length_angstrom": 1.528}
{"bond": "C17-C5", "length_angstrom": 1.551}
{"bond": "C17-C12", "length_angstrom": 1.542}

{"angle": "C1-Si2-C3", "value_degrees": 107.6}
{"angle": "C1-Si2-C4", "value_degrees": 107.7}
{"angle": "C1-Si2-C5", "value_degrees": 106.8}
{"angle": "C3-Si2-C4", "value_degrees": 109.9}
{"angle": "C3-Si2-C5", "value_degrees": 109.4}
{"angle": "C4-Si2-C5", "value_degrees": 115.1}
{"angle": "Si2-C5-Br6", "value_degrees": 104.0}
{"angle": "Si2-C5-C7", "value_degrees": 107.5}
{"angle": "Si2-C5-C17", "value_degrees": 120.0}
{"angle": "Br6-C5-C7", "value_degrees": 106.7}
{"angle": "Br6-C5-C17", "value_degrees": 106.1}
{"angle": "C7-C5-C17", "value_degrees": 111.5}
{"angle": "C5-C7-C8", "value_degrees": 111.4}
{"angle": "C7-C8-C9", "value_degrees": 110.3}